Conformers (calculated, gas phase, atoms numbered as in the SMILES, hydrogens last, ±0.1 kcal/mol):

N=C(O)CCl

{"conformer": "1", "shape": "N1-C2-O3-H7 0°; N1-C2-C4-Cl5 1°", "delta_e_kcal_per_mol": 0.00}
{"conformer": "2", "shape": "N1-C2-O3-H7 180°; N1-C2-C4-Cl5 -179°", "delta_e_kcal_per_mol": 3.31}
{"conformer": "3", "shape": "N1-C2-O3-H7 4°; N1-C2-C4-Cl5 -114°", "delta_e_kcal_per_mol": 4.82}
{"conformer": "4", "shape": "N1-C2-O3-H7 180°; N1-C2-C4-Cl5 180°", "delta_e_kcal_per_mol": 6.26}
{"conformer": "5", "shape": "N1-C2-O3-H7 -179°; N1-C2-C4-Cl5 0°", "delta_e_kcal_per_mol": 6.97}

C#C[C@H]1CC(=O)N(C=C)C1

{"conformer": "1", "shape": "C5-N7-C8-C9 172°", "delta_e_kcal_per_mol": 0.00}
{"conformer": "2", "shape": "C5-N7-C8-C9 -174°", "delta_e_kcal_per_mol": 0.65}
{"conformer": "3", "shape": "C5-N7-C8-C9 -4°", "delta_e_kcal_per_mol": 3.31}
{"conformer": "4", "shape": "C5-N7-C8-C9 4°", "delta_e_kcal_per_mol": 3.98}

CO[C@]12SC[C@H]1C[C@@](F)(C(N)=O)S2

{"conformer": "1", "shape": "C1-O2-C3-S4 -65°; C7-C8-C10-N11 -146°; C8-C10-N11-H22 179°", "delta_e_kcal_per_mol": 0.00}
{"conformer": "2", "shape": "C1-O2-C3-S4 -69°; C7-C8-C10-N11 -148°; C8-C10-N11-H22 10°", "delta_e_kcal_per_mol": 0.14}
{"conformer": "3", "shape": "C1-O2-C3-S4 -66°; C7-C8-C10-N11 -142°; C8-C10-N11-H22 179°", "delta_e_kcal_per_mol": 0.16}
{"conformer": "4", "shape": "C1-O2-C3-S4 51°; C7-C8-C10-N11 -149°; C8-C10-N11-H22 10°", "delta_e_kcal_per_mol": 2.87}

CO[C@]12SC[C@@H]1C[C@@](F)(C(N)=O)S2

{"conformer": "1", "shape": "C1-O2-C3-S4 -76°; C7-C8-C10-N11 -148°; C8-C10-N11-H22 12°", "delta_e_kcal_per_mol": 0.00}
{"conformer": "2", "shape": "C1-O2-C3-S4 -76°; C7-C8-C10-N11 83°; C8-C10-N11-H22 178°", "delta_e_kcal_per_mol": 3.75}

O=C(CC1CC1)c1cccc(O)c1

{"conformer": "1", "shape": "O1-C2-C3-C4 -4°; C2-C3-C4-C5 -87°; O1-C2-C7-C8 -178°; C10-C11-O12-H24 -179°", "delta_e_kcal_per_mol": 0.00}
{"conformer": "2", "shape": "O1-C2-C3-C4 -4°; C2-C3-C4-C5 -158°; O1-C2-C7-C8 2°; C10-C11-O12-H24 0°", "delta_e_kcal_per_mol": 0.77}
{"conformer": "3", "shape": "O1-C2-C3-C4 -82°; C2-C3-C4-C5 -155°; O1-C2-C7-C8 -174°; C10-C11-O12-H24 -180°", "delta_e_kcal_per_mol": 0.78}
{"conformer": "4", "shape": "O1-C2-C3-C4 -5°; C2-C3-C4-C5 -159°; O1-C2-C7-C8 -176°; C10-C11-O12-H24 0°", "delta_e_kcal_per_mol": 0.89}
{"conformer": "5", "shape": "O1-C2-C3-C4 -4°; C2-C3-C4-C5 -157°; O1-C2-C7-C8 3°; C10-C11-O12-H24 180°", "delta_e_kcal_per_mol": 1.02}

C=C(C)CC(=N)OCC(N)=O

{"conformer": "1", "shape": "C1-C2-C4-C5 -105°; C2-C4-C5-N6 26°; C4-C5-O7-C8 -170°; C5-O7-C8-C9 -90°; O7-C8-C9-N10 61°; hydrogen bond N10-H···N6 2.07 Å", "delta_e_kcal_per_mol": 0.00}
{"conformer": "2", "shape": "C1-C2-C4-C5 105°; C2-C4-C5-N6 -23°; C4-C5-O7-C8 177°; C5-O7-C8-C9 -179°; O7-C8-C9-N10 -1°", "delta_e_kcal_per_mol": 0.18}
{"conformer": "3", "shape": "C1-C2-C4-C5 -121°; C2-C4-C5-N6 -125°; C4-C5-O7-C8 -179°; C5-O7-C8-C9 171°; O7-C8-C9-N10 -7°", "delta_e_kcal_per_mol": 0.50}